Electron affinities of radicals (calculated, isolated molecules, 298.15 K, from a machine-learned potential, ±2 kJ/mol)

radical	anion	electron affinity (kJ/mol)
C#Cc1cccc(S(=O)(=O)[N]CCO)c1	C#Cc1cccc(S(=O)(=O)[N-]CCO)c1	340
[C]#Cc1cccc(S(=O)(=O)NCF)c1	[C-]#Cc1cccc(S(=O)(=O)NCF)c1	348
[C]#Cc1cccc(S(=O)(=O)NCCl)c1	[C-]#Cc1cccc(S(=O)(=O)NCCl)c1	350
[C]#Cc1cccc(S(=O)(=O)NCCO)c1	[C-]#Cc1cccc(S(=O)(=O)NCCO)c1	358
C#Cc1cccc(S(=O)(=O)[N]CF)c1	C#Cc1cccc(S(=O)(=O)[N-]CF)c1	358
C#Cc1cccc(S(=O)(=O)[N]CCl)c1	C#Cc1cccc(S(=O)(=O)[N-]CCl)c1	377